Vibrations, computed (gas phase, harmonic)

**C1C[C@H]2CNC[C@@H](O[C@H]3SCN[C@H]4CCC[C@@H]34)[C@@H]2C1, C15H26N2OS**

Vibrational wavenumbers, cm⁻¹: 20, 28, 50, 78, 84, 107, 136, 162, 177, 191, 216, 241, 278, 305, 330, 347, 362, 380, 414, 440, 478, 485, 499, 564, 584, 627, 638, 653, 680, 712, 734, 772, 773, 806, 823, 847, 856, 871, 906, 909, 924, 935, 938, 953, 977, 983, 1012, 1017, 1027, 1038, 1047, 1061, 1079, 1098, 1104, 1126, 1138, 1139, 1150, 1161, 1167, 1178, 1185, 1188, 1218, 1221, 1231, 1242, 1257, 1264, 1274, 1276, 1286, 1295, 1297, 1300, 1306, 1313, 1325, 1325, 1329, 1330, 1346, 1348, 1356, 1367, 1377, 1387, 1391, 1396, 1425, 1434, 1474, 1484, 1491, 1493, 1497, 1501, 1504, 1508, 1510, 1521, 1526, 2931, 2948, 2984, 2994, 3012, 3014, 3028, 3033, 3041, 3042, 3049, 3051, 3058, 3066, 3074, 3077, 3088, 3095, 3096, 3097, 3113, 3116, 3126, 3126, 3516, 3552
Zero-point energy: 254.4 kcal/mol
Entropy at 298.15 K (vibrations below 60 cm^-1 counted as 60): 559.2 J/(mol K)
Rotational constants (GHz): 0.668, 0.186, 0.173

**C1C[C@H]2CNC[C@H]2[C@H](CS[C@H]2CC[C@H]3NCC[C@@H]32)CN1, C16H29N3S**

Vibrational wavenumbers, cm⁻¹: 14, 22, 36, 54, 74, 80, 93, 102, 138, 179, 184, 207, 252, 269, 287, 298, 325, 339, 366, 390, 416, 428, 483, 506, 542, 556, 576, 598, 618, 632, 641, 734, 751, 783, 809, 819, 849, 858, 869, 876, 886, 897, 902, 925, 927, 939, 951, 967, 972, 991, 1000, 1008, 1022, 1042, 1044, 1052, 1054, 1076, 1077, 1103, 1112, 1130, 1139, 1153, 1169, 1170, 1182, 1186, 1189, 1197, 1216, 1227, 1240, 1243, 1254, 1257, 1272, 1281, 1285, 1294, 1295, 1300, 1302, 1313, 1322, 1332, 1337, 1339, 1341, 1346, 1351, 1366, 1376, 1379, 1401, 1409, 1409, 1423, 1431, 1436, 1464, 1485, 1489, 1497, 1499, 1500, 1503, 1506, 1509, 1513, 1518, 1532, 2910, 2929, 2946, 3005, 3008, 3015, 3016, 3030, 3032, 3034, 3038, 3044, 3051, 3054, 3056, 3062, 3063, 3071, 3078, 3080, 3081, 3098, 3103, 3110, 3117, 3120, 3496, 3550, 3553
Zero-point energy: 280.3 kcal/mol
Entropy at 298.15 K (vibrations below 60 cm^-1 counted as 60): 595.1 J/(mol K)
Rotational constants (GHz): 0.693, 0.135, 0.121

**C1CC[C@]2(N[C@H]3CCC[C@H]4CNC[C@H]43)CCC[C@@H]2C1, C17H30N2**

Vibrational wavenumbers, cm⁻¹: 31, 46, 69, 93, 102, 130, 155, 188, 191, 204, 214, 283, 313, 320, 334, 345, 372, 380, 415, 442, 462, 482, 524, 579, 586, 614, 639, 705, 720, 730, 753, 756, 784, 809, 814, 858, 864, 879, 887, 894, 911, 918, 922, 926, 942, 966, 970, 983, 1000, 1011, 1024, 1031, 1046, 1062, 1070, 1071, 1094, 1096, 1109, 1118, 1120, 1139, 1150, 1159, 1170, 1180, 1187, 1218, 1220, 1230, 1243, 1251, 1255, 1262, 1280, 1287, 1290, 1301, 1314, 1319, 1319, 1329, 1335, 1338, 1350, 1352, 1359, 1366, 1373, 1379, 1382, 1384, 1388, 1394, 1397, 1407, 1410, 1453, 1481, 1486, 1488, 1489, 1492, 1494, 1498, 1500, 1504, 1510, 1512, 1521, 1528, 2990, 3000, 3010, 3011, 3012, 3014, 3018, 3020, 3023, 3026, 3029, 3038, 3044, 3052, 3058, 3060, 3064, 3067, 3068, 3069, 3072, 3075, 3078, 3084, 3089, 3093, 3107, 3120, 3503, 3564
Zero-point energy: 286.6 kcal/mol
Entropy at 298.15 K (vibrations below 60 cm^-1 counted as 60): 545.8 J/(mol K)
Rotational constants (GHz): 0.773, 0.231, 0.198

**C1CC[C@]2(N[C@H]3CCC[C@H]4CNC[C@@H]43)CCC[C@@H]2C1, C17H30N2**

Vibrational wavenumbers, cm⁻¹: 38, 57, 66, 103, 114, 141, 154, 171, 190, 204, 233, 258, 290, 329, 340, 360, 373, 400, 429, 442, 462, 482, 495, 538, 585, 588, 596, 619, 654, 694, 740, 762, 802, 803, 841, 851, 858, 867, 869, 895, 903, 925, 931, 944, 949, 960, 985, 995, 1011, 1033, 1046, 1050, 1059, 1066, 1074, 1077, 1093, 1107, 1110, 1130, 1140, 1146, 1155, 1162, 1171, 1183, 1192, 1199, 1220, 1227, 1241, 1250, 1263, 1268, 1282, 1289, 1298, 1304, 1306, 1322, 1325, 1329, 1338, 1342, 1349, 1360, 1365, 1368, 1370, 1372, 1377, 1385, 1389, 1392, 1402, 1409, 1419, 1445, 1478, 1489, 1490, 1490, 1492, 1496, 1499, 1504, 1508, 1518, 1521, 1525, 1530, 2962, 2979, 2984, 2998, 3007, 3012, 3015, 3016, 3020, 3025, 3027, 3032, 3033, 3049, 3053, 3062, 3065, 3066, 3070, 3071, 3075, 3077, 3078, 3086, 3087, 3090, 3097, 3114, 3538, 3582
Zero-point energy: 286.5 kcal/mol
Entropy at 298.15 K (vibrations below 60 cm^-1 counted as 60): 546.0 J/(mol K)
Rotational constants (GHz): 0.633, 0.253, 0.212

**C1C[C@H]2CNC[C@@H]2CS1, C7H13NS**

Vibrational wavenumbers, cm⁻¹: 77, 143, 173, 274, 292, 320, 350, 437, 486, 581, 605, 678, 747, 767, 805, 852, 905, 940, 944, 986, 1006, 1074, 1080, 1090, 1098, 1113, 1147, 1164, 1189, 1214, 1233, 1258, 1276, 1305, 1318, 1321, 1346, 1359, 1369, 1403, 1420, 1446, 1471, 1476, 1487, 1523, 1531, 2984, 2995, 3012, 3022, 3025, 3036, 3041, 3071, 3075, 3081, 3099, 3107, 3579
Zero-point energy: 123.2 kcal/mol
Entropy at 298.15 K (vibrations below 60 cm^-1 counted as 60): 375.8 J/(mol K)
Rotational constants (GHz): 2.764, 1.049, 0.808

**C1C[C@H]2CNC[C@@H]2N1, C6H12N2**

Vibrational wavenumbers, cm⁻¹: 86, 141, 218, 314, 387, 503, 572, 605, 626, 735, 811, 862, 883, 923, 927, 973, 980, 1018, 1046, 1086, 1104, 1150, 1160, 1173, 1193, 1194, 1236, 1253, 1293, 1301, 1308, 1341, 1346, 1377, 1414, 1421, 1436, 1448, 1504, 1523, 1532, 1532, 2919, 3004, 3028, 3036, 3041, 3054, 3078, 3087, 3097, 3118, 3556, 3576
Zero-point energy: 115.1 kcal/mol
Entropy at 298.15 K (vibrations below 60 cm^-1 counted as 60): 346.6 J/(mol K)
Rotational constants (GHz): 4.104, 1.852, 1.374